**Tautomers (computed, gas phase, 298.15 K, ±0.4 kcal/mol)**

tautomer A: tautomer B | ΔH (A to B) (kcal/mol) | ΔG (A to B) (kcal/mol)
NC(=O)C1CCC1=CO: NC(=O)C1CCC1C=O | -7.2 | -7.6
NC(O)=C1CCC1=CO: NC(=O)C1CCC1C=O | -28.5 | -28.5
NC(O)=C1CCC1C=O: NC(=O)C1CCC1C=O | -23.0 | -23.1
N=C(O)C1CCC1C=O: NC(=O)C1CCC1C=O | -12.8 | -13.5
NC(O)=C1CCC1N: NC(=O)C1CCC1N | -22.9 | -23.0
N=C(O)C1CCC1N: NC(=O)C1CCC1N | -13.3 | -13.4